## Reaction enthalpies from bond strengths, computed (isolated molecules, 298.15 K, bond dissociation enthalpies in kcal/mol, ±0.6 kcal/mol)

N#CC(O)(CCO)Cc1ccncc1 + [H][H] (hydrogen) -> N#CC(O)Cc1ccncc1 + CCO (ethanol); broken C-C in N#CC(O)(CCO)Cc1ccncc1 82.0, H-H in [H][H] (hydrogen) 104.1; formed C-H in N#CC(O)Cc1ccncc1 86.9, C-H in CCO (ethanol) 101.9; ΔH 186.1 - 188.8 = -2.7 kcal/mol

CN(C)C1CC(=O)N(C2CC2)C1 + [H][H] (hydrogen) -> CNC (dimethylamine) + O=C1CCCN1C1CC1; broken N-C in CN(C)C1CC(=O)N(C2CC2)C1 78.8, H-H in [H][H] (hydrogen) 104.1; formed N-H in CNC (dimethylamine) 93.8, C-H in O=C1CCCN1C1CC1 98.3; ΔH 182.9 - 192.1 = -9.2 kcal/mol